Enthalpies of homolysis (computed, isolated molecules, 298.15 K, ±2 kJ/mol)

O=CN1CCC(O)CC1

bond,radicals formed,enthalpy of homolysis (kJ/mol)
O-H,[O]C1CCN(C=O)CC1 + [H],444.5
C-H,O=CN1C[CH]C(O)CC1 + [H],424.0
C-O,O=CN1CC[CH]CC1 + [OH],400.3
C-N,[CH]=O + OC1CC[N]CC1,397.0
C-H,O=CN1CC[C](O)CC1 + [H],394.1
C-H,O=[C]N1CCC(O)CC1 + [H],393.8
C-H,O=CN1[CH]CC(O)CC1 + [H],391.8

Cc1ccc(C2C=CC(C=O)C=C2)cc1

bond,radicals formed,enthalpy of homolysis (kJ/mol)
C-H,Cc1[c]cc(C2C=CC(C=O)C=C2)cc1 + [H],470.8
C-H,Cc1c[c]c(C2C=CC(C=O)C=C2)cc1 + [H],470.7
C-H,Cc1ccc(C2[C]=CC(C=O)C=C2)cc1 + [H],462.3
C-H,Cc1ccc(C2C=[C]C(C=O)C=C2)cc1 + [H],461.6
C-C,[CH3] + O=CC1C=CC(c2cc[c]cc2)C=C1,432.9
C-H,Cc1ccc(C2C=CC([C]=O)C=C2)cc1 + [H],374.7
C-H,[CH2]c1ccc(C2C=CC(C=O)C=C2)cc1 + [H],374.1
C-C,Cc1cc[c]cc1 + O=CC1C=C[CH]C=C1,330.1
C-H,Cc1ccc([C]2C=CC(C=O)C=C2)cc1 + [H],295.3
C-H,Cc1ccc(C2C=C[C](C=O)C=C2)cc1 + [H],284.3
C-C,Cc1ccc(C2C=C[CH]C=C2)cc1 + [CH]=O,245.3

CCCC(=O)N(C)CC(C)C

bond,radicals formed,enthalpy of homolysis (kJ/mol)
C-H,[CH2]C(C)CN(C)C(=O)CCC + [H],427.0
C-H,[CH2]CCC(=O)N(C)CC(C)C + [H],424.0
C-H,C[CH]CC(=O)N(C)CC(C)C + [H],414.2
C-H,CCCC(=O)N(C)C[C](C)C + [H],405.4
C-H,CC[CH]C(=O)N(C)CC(C)C + [H],396.6
C-H,CCCC(=O)N(C)[CH]C(C)C + [H],391.1
C-H,[CH2]N(CC(C)C)C(=O)CCC + [H],383.0
C-N,CCCC(=O)[N]C + [CH2]C(C)C,377.2
C-N,CCC[C]=O + C[N]CC(C)C,376.6
C-C,[CH3] + [CH2]CC(=O)N(C)CC(C)C,375.0
C-C,C[CH]CN(C)C(=O)CCC + [CH3],370.4
C-N,CCCC(=O)[N]CC(C)C + [CH3],368.4
C-C,[CH2]C + [CH2]C(=O)N(C)CC(C)C,358.9
C-C,[CH2]CC + CC(C)CN(C)[C]=O,355.9
C-C,[CH2]N(C)C(=O)CCC + C[CH]C,341.3